Vibrations, calculated (isolated molecules, harmonic):

C#CC/C=C(/C)P(C)C, C8H13P:

Vibrational wavenumbers, cm⁻¹: 11, 47, 99, 173, 192, 202, 209, 214, 256, 276, 288, 331, 353, 453, 490, 514, 622, 642, 645, 692, 726, 826, 848, 889, 917, 919, 956, 968, 1017, 1062, 1092, 1154, 1256, 1314, 1321, 1329, 1360, 1413, 1466, 1468, 1476, 1478, 1479, 1492, 1501, 1678, 2172, 3026, 3029, 3033, 3042, 3092, 3093, 3112, 3114, 3121, 3126, 3129, 3129, 3465
Zero-point energy: 115.5 kcal/mol
Entropy at 298.15 K (vibrations below 60 cm^-1 counted as 60): 445.0 J/(mol K)
Rotational constants (GHz): 2.183, 0.805, 0.710

C#CC/C=C(\C)P(C)C, C8H13P:

Vibrational wavenumbers, cm⁻¹: 21, 42, 81, 114, 157, 200, 205, 220, 246, 291, 303, 320, 343, 412, 464, 542, 645, 652, 672, 698, 721, 822, 853, 886, 911, 942, 959, 965, 978, 1053, 1082, 1153, 1242, 1312, 1314, 1327, 1376, 1415, 1466, 1466, 1474, 1478, 1481, 1495, 1506, 1684, 2176, 3028, 3030, 3038, 3042, 3100, 3107, 3114, 3116, 3125, 3126, 3129, 3151, 3464
Zero-point energy: 115.4 kcal/mol
Entropy at 298.15 K (vibrations below 60 cm^-1 counted as 60): 452.7 J/(mol K)
Rotational constants (GHz): 2.733, 0.630, 0.591

CC(C)[C@H]1C[C@H](NCCO)C[C@H]1NN, C10H23N3O:

Vibrational wavenumbers, cm⁻¹: 29, 53, 65, 80, 113, 136, 158, 163, 185, 215, 233, 252, 262, 302, 320, 336, 348, 400, 438, 453, 490, 508, 535, 545, 670, 686, 788, 833, 846, 886, 899, 908, 917, 920, 929, 936, 971, 974, 999, 1010, 1056, 1089, 1098, 1101, 1118, 1131, 1140, 1157, 1168, 1192, 1208, 1220, 1226, 1251, 1269, 1286, 1292, 1308, 1318, 1334, 1344, 1348, 1367, 1371, 1375, 1395, 1401, 1407, 1407, 1424, 1450, 1487, 1489, 1494, 1497, 1500, 1505, 1511, 1517, 1518, 1524, 1681, 2949, 2978, 2986, 2995, 3018, 3026, 3026, 3029, 3053, 3068, 3070, 3095, 3097, 3098, 3101, 3103, 3109, 3118, 3419, 3478, 3545, 3567, 3749
Zero-point energy: 213.6 kcal/mol
Entropy at 298.15 K (vibrations below 60 cm^-1 counted as 60): 527.2 J/(mol K)
Rotational constants (GHz): 1.081, 0.323, 0.267

CC(C)(C)[C@H](C#N)Cc1ccc([N+](=O)[O-])cc1, C13H16N2O2:

Vibrational wavenumbers, cm⁻¹: 22, 39, 43, 57, 62, 123, 159, 171, 188, 224, 244, 273, 276, 292, 325, 344, 354, 396, 404, 408, 418, 448, 507, 529, 561, 584, 641, 656, 704, 754, 787, 824, 833, 850, 872, 880, 938, 955, 956, 967, 984, 996, 1017, 1032, 1036, 1059, 1091, 1122, 1134, 1187, 1199, 1218, 1237, 1266, 1273, 1322, 1333, 1345, 1355, 1362, 1386, 1408, 1410, 1437, 1450, 1488, 1493, 1495, 1499, 1516, 1518, 1527, 1536, 1586, 1651, 1656, 2286, 3030, 3032, 3033, 3037, 3069, 3105, 3109, 3111, 3114, 3117, 3121, 3127, 3177, 3195, 3235, 3236
Zero-point energy: 169.9 kcal/mol
Entropy at 298.15 K (vibrations below 60 cm^-1 counted as 60): 546.9 J/(mol K)
Rotational constants (GHz): 1.226, 0.201, 0.188

C#Cc1ncccc1S(C)(=O)=O, C8H7NO2S:

Vibrational wavenumbers, cm⁻¹: 68, 96, 126, 143, 194, 214, 261, 292, 316, 354, 378, 444, 511, 527, 544, 567, 580, 657, 670, 676, 770, 790, 821, 831, 977, 980, 990, 1014, 1060, 1090, 1155, 1191, 1222, 1261, 1283, 1352, 1382, 1447, 1458, 1467, 1472, 1598, 1618, 2174, 3061, 3166, 3181, 3183, 3210, 3222, 3460
Zero-point energy: 85.1 kcal/mol
Entropy at 298.15 K (vibrations below 60 cm^-1 counted as 60): 430.3 J/(mol K)
Rotational constants (GHz): 1.243, 0.830, 0.560